Tautomeric equilibria (computed, gas phase, 298.15 K, ±3 kJ/mol):

tautomer A: tautomer B; ΔH (A to B) (kJ/mol); ΔG (A to B) (kJ/mol); B at equilibrium (%)
- CC#CCC(=O)OCc1ccncc1: CC#CC=C(O)OCc1ccncc1; 72.8; 74.0; <1